## Calculated proton affinities (gas phase, 298.15 K, ±0.5 kcal/mol)

### CCC(=O)CB(O)O

| ion formed | atom | proton affinity (kcal/mol) |
| --- | --- | --- |
| CCC(=[OH+])CB(O)O | O | 205.0 |
| CCC(=O)CB(O)[OH2+] | O | 180.0 |

### CCC(=O)CC#N

| ion formed | atom | proton affinity (kcal/mol) |
| --- | --- | --- |
| CCC(=O)CC#[NH+] | N | 189.1 |
| CCC(=[OH+])CC#N | O | 185.4 |

### CCC(=O)CC(=O)OC

| ion formed | atom | proton affinity (kcal/mol) |
| --- | --- | --- |
| CCC(=O)CC(=[OH+])OC | O | 210.6 |
| CCC(=[OH+])CC(=O)OC | O | 209.5 |